Conformers of O[C@H]1N[C@@H]1c1ccc(F)cc1 (calculated, isolated molecules, atoms numbered as in the SMILES, hydrogens last, machine-learned potential, ±0.4 kJ/mol)

conformer: shape, ΔE (kJ/mol)
- 1: H12-O1-C2-N3 90°; N3-C4-C5-C6 170°, 0.0
- 2: H12-O1-C2-N3 -4°; N3-C4-C5-C6 -123°, 4.1
- 3: H12-O1-C2-N3 -151°; N3-C4-C5-C6 -123°, 15.2